Isomers (calculated, isolated molecules, 298.15 K)

C7H13NO2 (±0.8 kJ/mol)

isomer: enthalpy above the lowest of these (kJ/mol)
- CC(C)C(=O)/C=C\[C@@H](N)O: 0.0
- CC(C)C(=O)/C=C/[C@@H](N)O: 4.7

C12H21NO2Si (±1.1 kJ/mol)

- C[Si](C)(C)[C@@H](O)[C@H](O)Cc1ccc(N)cc1: 0.0
- C[Si](C)(C)[C@@H](O)[C@@H](O)Cc1ccc(N)cc1: 5.7

C10H18N4O5 (±1.2 kJ/mol)

- CN1[C@@H](O)C[C@H]2CON[C@]21NC(=O)NC1OCCO1: 0.0
- CN1[C@@H](O)C[C@@H]2CON[C@@]21NC(=O)NC1OCCO1: 7.4
- CN1[C@@H](O)C[C@H]2CON[C@@]21NC(=O)NC1OCCO1: 84.0
- CN1[C@@H](O)C[C@@H]2CON[C@]21NC(=O)NC1OCCO1: 86.6

C13H16N3OPS (±1.2 kJ/mol)

- CP(C)c1cnc(/C=N/O)c(NCC#C[C@@H]2CS2)c1: 0.0
- CP(C)c1cnc(/C=N\O)c(NCC#C[C@@H]2CS2)c1: 23.5

C13H24N6O2S2 (±1.4 kJ/mol)

- C[C@@H]([C@H]1CCNCC[C@@H]2CSCC[C@@H]21)n1nnc(S(N)(=O)=O)n1: 0.0
- C[C@@H]([C@@H]1CCNCC[C@H]2CSCC[C@@H]21)n1nnc(S(N)(=O)=O)n1: 5.0
- C[C@@H]([C@@H]1CCNCC[C@@H]2CSCC[C@H]21)n1nnc(S(N)(=O)=O)n1: 11.4
- C[C@@H]([C@@H]1CCNCC[C@@H]2CSCC[C@@H]21)n1nnc(S(N)(=O)=O)n1: 15.9

C7H9BrOS (±1.9 kJ/mol)

- O[C@@H](Br)CCc1cccs1: 0.0
- OCC[C@@H](Br)c1cccs1: 18.8
- OC[C@@H](CBr)c1cccs1: 19.6
- SCC[C@@H](Br)c1ccco1: 48.4
- C=C[C@@H](Br)S/C=C/C(C)=O: 116.4
- C[S@@](=O)[C@H]1C=C[C@@H](Br)C=C1: 131.1
- C[S@@](=O)/C=C/C=C/C=C\Br: 207.6